Reaction enthalpies from bond strengths, calculated (gas phase, 298.15 K, bond dissociation enthalpies in kJ/mol, machine-learned potential, ±2 kJ/mol)

C=C(C)C=CC(=C)N + CCl (chloromethane) → C=C(C)N + C=C(C)C=CCl: ΔH 11.5 kJ/mol
  broken: C-C in C=C(C)C=CC(=C)N 475.8, C-Cl in CCl (chloromethane) 349.7
  formed: C-C in C=C(C)N 416.1, C-Cl in C=C(C)C=CCl 397.9

C=C(C)C=CC=O + CCl (chloromethane) → C=C(C)C=CC + O=CCl: ΔH -11.2 kJ/mol
  broken: C-C in C=C(C)C=CC=O 412.2, C-Cl in CCl (chloromethane) 349.7
  formed: C-C in C=C(C)C=CC 426.0, C-Cl in O=CCl 347.1